Acidities (calculated, isolated molecules, 298.15 K, machine-learned potential, ±2 kJ/mol)

NC(=O)c1cocc1N

| ion formed | atom | deprotonation enthalpy (kJ/mol) |
| --- | --- | --- |
| [NH-]C(=O)c1cocc1N | N | 1472.2 |
| [NH-]c1cocc1C(N)=O | N | 1487.8 |

NCc1ccoc1

| ion formed | atom | deprotonation enthalpy (kJ/mol) |
| --- | --- | --- |
| [NH-]Cc1ccoc1 | N | 1642.5 |

NCc1cocc1C(=O)O

| ion formed | atom | deprotonation enthalpy (kJ/mol) |
| --- | --- | --- |
| NCc1cocc1C(=O)[O-] | O | 1407.5 |

NCc1cocc1C(F)(F)F

| ion formed | atom | deprotonation enthalpy (kJ/mol) |
| --- | --- | --- |
| [NH-]Cc1cocc1C(F)(F)F | N | 1627.0 |

NCc1cocc1C(N)=O

| ion formed | atom | deprotonation enthalpy (kJ/mol) |
| --- | --- | --- |
| [NH-]C(=O)c1cocc1CN | N | 1472.0 |

NCc1cocc1C=O

| ion formed | atom | deprotonation enthalpy (kJ/mol) |
| --- | --- | --- |
| [NH-]Cc1cocc1C=O | N | 1613.0 |